Calculated positions (Å), relaxed molecules. Atoms in no particular order

atom,x (Å),y (Å),z (Å)
H1,1.134,1.548,-0.182
C2,1.453,-0.175,1.008
C3,2.444,0.470,1.848
H4,0.423,-1.149,-1.437
C5,0.251,-0.096,-1.226
C6,1.337,0.490,-0.358
C7,-2.071,-0.428,-1.154
H8,0.487,-0.195,1.504
H9,-4.167,-0.605,-0.882
C10,-3.305,-0.267,-0.319
H11,-3.424,0.776,-0.034
O12,-0.985,0.044,-0.507
H13,3.990,1.530,3.122
H14,2.292,0.415,-0.878
O15,-2.023,-0.909,-2.255
Br16,1.924,-2.073,0.810
H17,0.179,0.436,-2.173
C18,3.266,1.039,2.521
H19,-3.205,-0.851,0.594

Bonds of each atom but hydrogen, with their lengths:
C2: C3 1.450, C6 1.524, H8 1.086, Br16 1.966
C3: C2 1.450, C18 1.205
C5: H4 1.088, C6 1.509, O12 1.437, H17 1.089
C6: H1 1.092, C2 1.524, C5 1.509, H14 1.090
C7: C10 1.499, O12 1.349, O15 1.202
C10: C7 1.499, H9 1.084, H11 1.088, H19 1.088
O12: C5 1.437, C7 1.349
O15: C7 1.202
Br16: C2 1.966
C18: C3 1.205, H13 1.061

Double bond: C7=O15
Triple bond: C3#C18

SMILES: C#C[C@H](Br)CCOC(C)=O

Atoms in the order of the SMILES: C18, C3, C2, Br16, C6, C5, O12, C7, C10, O15

atom,x (Å),y (Å),z (Å)
H1,-0.460,-1.836,-0.772
C2,-2.156,-0.908,-0.646
H3,2.459,0.963,0.155
H4,-0.220,1.674,0.866
O5,1.080,-1.427,-0.195
C6,-1.504,0.445,-0.464
O7,-1.420,-1.983,-0.908
H8,0.204,0.090,-1.555
O9,-3.355,-0.968,-0.585
H10,-2.273,1.202,-0.426
S11,0.798,-0.525,0.971
C12,2.251,0.507,1.120
C13,-0.260,0.761,0.286
H14,3.064,-0.148,1.421
N15,-0.280,0.896,-1.157
H16,2.074,1.260,1.887

Bonds of each atom but hydrogen, with their lengths:
C2: C6 1.513, O7 1.329, O9 1.202
O5: S11 1.501
C6: C2 1.513, H10 1.080, C13 1.487, N15 1.477
O7: H1 0.981, C2 1.329
O9: C2 1.202
S11: O5 1.501, C12 1.788, C13 1.801
C12: H3 1.087, S11 1.788, H14 1.087, H16 1.089
C13: H4 1.082, C6 1.487, S11 1.801, N15 1.449
N15: C6 1.477, H8 1.021, C13 1.449

Double bonds: C2=O9, O5=S11

SMILES: C[S@](=O)[C@H]1N[C@H]1C(=O)O

Atoms in the order of the SMILES: C12, S11, O5, C13, N15, C6, C2, O9, O7

atom,x (Å),y (Å),z (Å)
H1,-3.131,1.578,-0.421
H2,-2.845,1.276,1.377
C3,-0.371,1.503,2.509
H4,0.217,2.044,-1.350
O5,1.750,-1.751,-2.551
C6,1.705,0.605,3.253
C7,-2.435,1.378,0.382
H8,-1.618,-2.772,-2.425
F9,2.592,0.403,4.238
H10,-2.127,-0.514,-1.779
C11,-0.133,1.028,1.214
H12,-1.270,2.068,2.714
H13,1.273,-0.042,-0.015
C14,1.988,0.129,1.987
H15,2.909,-0.403,1.805
B16,0.665,-2.581,-2.580
O17,0.862,-3.904,-2.846
H18,0.362,1.664,4.534
H19,1.790,-4.094,-2.997
C20,-1.112,-0.841,-1.969
C21,-1.124,1.257,0.138
C22,-0.637,1.373,-1.282
C23,-0.786,-2.088,-2.324
H24,-1.438,1.755,-1.916
C25,1.065,0.347,0.970
C26,0.538,1.294,3.534
H27,1.476,-0.846,-2.381
O28,-0.164,0.132,-1.824

Bonds of each atom but hydrogen, with their lengths:
C3: C11 1.400, H12 1.081, C26 1.386
O5: B16 1.366, H27 0.961
C6: F9 1.341, C14 1.382, C26 1.384
C7: H1 1.081, H2 1.081, C21 1.339
F9: C6 1.341
C11: C3 1.400, C21 1.481, C25 1.399
C14: C6 1.382, H15 1.079, C25 1.391
B16: O5 1.366, O17 1.364, C23 1.554
O17: B16 1.364, H19 0.959
C20: H10 1.083, C23 1.337, O28 1.366
C21: C7 1.339, C11 1.481, C22 1.506
C22: H4 1.088, C21 1.506, H24 1.091, O28 1.434
C23: H8 1.082, B16 1.554, C20 1.337
C25: C11 1.399, H13 1.079, C14 1.391
C26: C3 1.386, C6 1.384, H18 1.081
O28: C20 1.366, C22 1.434

Double bonds: C7=C21, C20=C23
Aromatic bonds: C3:C11, C3:C26, C6:C14, C6:C26, C11:C25, C14:C25

SMILES: C=C(CO/C=C\B(O)O)c1ccc(F)cc1

Atoms in the order of the SMILES: C7, C21, C22, O28, C20, C23, B16, O5, O17, C11, C25, C14, C6, F9, C26, C3

atom,x (Å),y (Å),z (Å)
H1,-0.831,-1.159,-0.638
O2,1.141,1.034,1.887
H3,-0.061,1.875,-2.167
O4,0.852,-0.580,3.315
O5,0.116,0.679,-0.579
N6,0.713,-0.063,2.211
C7,-0.332,0.865,-1.890
H8,-0.361,-1.787,1.632
H9,-1.403,0.697,-1.975
Cl10,0.463,-0.246,-3.033
C11,-0.273,-0.472,-0.010
C12,-0.020,-0.843,1.248

Bonds of each atom but hydrogen, with their lengths:
O2: N6 1.221
O4: N6 1.227
O5: C7 1.398, C11 1.342
N6: O2 1.221, O4 1.227, C12 1.440
C7: H3 1.082, O5 1.398, H9 1.087, Cl10 1.781
Cl10: C7 1.781
C11: H1 1.085, O5 1.342, C12 1.336
C12: N6 1.440, H8 1.075, C11 1.336

Double bonds: O4=N6, C11=C12

SMILES: O=[N+]([O-])/C=C\OCCl

Atoms in the order of the SMILES: O4, N6, O2, C12, C11, O5, C7, Cl10

atom,x (Å),y (Å),z (Å)
H1,3.037,-1.113,-1.438
H2,-2.206,2.192,0.576
C3,-1.547,0.256,-0.105
N4,-1.011,1.050,3.255
C5,-0.392,-0.696,0.041
S6,0.923,-0.325,-1.125
C7,-1.161,1.284,2.133
S8,-0.297,-1.898,1.105
C9,-1.336,1.550,0.706
H10,2.592,-1.195,0.294
H11,-0.460,2.080,0.340
O12,1.321,1.032,-0.868
H13,-2.446,-0.252,0.236
O14,0.419,-0.680,-2.418
H15,-1.666,0.529,-1.154
C16,2.265,-1.389,-0.722
H17,1.966,-2.424,-0.855

Bonds of each atom but hydrogen, with their lengths:
C3: C5 1.504, C9 1.542, H13 1.087, H15 1.090
N4: C7 1.156
C5: C3 1.504, S6 1.796, S8 1.608
S6: C5 1.796, O12 1.437, O14 1.432, C16 1.759
C7: N4 1.156, C9 1.462
S8: C5 1.608
C9: H2 1.089, C3 1.542, C7 1.462, H11 1.087
O12: S6 1.437
O14: S6 1.432
C16: H1 1.088, S6 1.759, H10 1.085, H17 1.086

Double bonds: C5=S8, S6=O12, S6=O14
Triple bond: N4#C7

SMILES: CS(=O)(=O)C(=S)CCC#N

Atoms in the order of the SMILES: C16, S6, O14, O12, C5, S8, C3, C9, C7, N4

atom,x (Å),y (Å),z (Å)
H1,-2.957,-0.743,-4.385
C2,0.839,1.245,2.368
O3,-0.672,0.960,-4.401
C4,1.382,-1.336,3.265
H5,1.603,-2.327,3.635
C6,-0.020,-0.556,-0.888
C7,1.020,-1.116,1.942
C8,0.744,0.171,1.480
C9,0.355,0.397,0.083
C10,-2.567,-0.504,-3.398
S11,-0.839,-0.228,-3.614
H12,-3.025,0.401,-3.012
H13,-0.134,2.271,-2.313
N14,0.320,1.637,-0.423
H15,0.966,-1.956,1.265
H16,0.626,2.243,2.013
H17,1.276,1.859,4.392
C18,1.202,1.041,3.693
N19,-0.081,1.486,-1.685
F20,1.813,-0.454,5.396
H21,-0.087,-1.625,-0.800
C22,-0.286,0.192,-2.012
O23,-0.237,-1.465,-3.995
H24,-2.706,-1.341,-2.720
C25,1.464,-0.250,4.116

Bonds of each atom but hydrogen, with their lengths:
C2: C8 1.397, H16 1.080, C18 1.389
O3: S11 1.435
C4: H5 1.081, C7 1.389, C25 1.382
C6: C9 1.411, H21 1.075, C22 1.376
C7: C4 1.389, C8 1.395, H15 1.080
C8: C2 1.397, C7 1.395, C9 1.468
C9: C6 1.411, C8 1.468, N14 1.340
C10: H1 1.088, S11 1.763, H12 1.085, H24 1.086
S11: O3 1.435, C10 1.763, C22 1.746, O23 1.427
N14: C9 1.340, N19 1.333
C18: C2 1.389, H17 1.079, C25 1.384
N19: H13 1.007, N14 1.333, C22 1.350
F20: C25 1.342
C22: C6 1.376, S11 1.746, N19 1.350
O23: S11 1.427
C25: C4 1.382, C18 1.384, F20 1.342

Double bonds: O3=S11, S11=O23
Aromatic bonds: C2:C8, C2:C18, C4:C7, C4:C25, C6:C9, C6:C22, C7:C8, C9:N14, N14:N19, C18:C25, N19:C22

SMILES: CS(=O)(=O)c1cc(-c2ccc(F)cc2)n[nH]1

Atoms in the order of the SMILES: C10, S11, O3, O23, C22, C6, C9, C8, C7, C4, C25, F20, C18, C2, N14, N19

atom,x (Å),y (Å),z (Å)
C1,1.555,1.294,1.139
H2,-1.188,-2.994,-2.501
C3,-0.879,-0.950,-1.914
C4,-0.331,0.961,-0.506
H5,1.065,-0.549,-1.117
C6,0.036,-0.215,-1.167
H7,-1.943,2.330,-0.139
H8,-0.010,0.882,3.041
O9,0.269,0.090,3.509
H10,2.303,0.480,3.600
H11,-3.593,1.036,-1.444
H12,2.777,-0.447,1.342
C13,0.631,1.751,0.282
H14,-0.371,-2.013,-3.710
C15,-1.647,1.413,-0.630
C16,1.767,-0.116,1.598
H17,-2.921,-1.054,-2.570
H18,2.186,2.034,1.622
C19,-2.574,0.684,-1.364
C20,1.597,-0.199,3.110
C21,-0.459,-2.198,-2.639
H22,1.059,-0.796,1.129
H23,0.506,-2.553,-2.282
C24,-2.195,-0.492,-1.998
H25,0.562,2.827,0.151
H26,1.804,-1.208,3.459

Bonds of each atom but hydrogen, with their lengths:
C1: C13 1.341, C16 1.498, H18 1.086
C3: C6 1.391, C21 1.503, C24 1.396
C4: C6 1.398, C13 1.473, C15 1.397
C6: C3 1.391, C4 1.398, H5 1.083
O9: H8 0.961, C20 1.416
C13: C1 1.341, C4 1.473, H25 1.086
C15: C4 1.397, H7 1.081, C19 1.389
C16: C1 1.498, H12 1.093, C20 1.524, H22 1.088
C19: H11 1.081, C15 1.389, C24 1.389
C20: O9 1.416, H10 1.095, C16 1.524, H26 1.088
C21: H2 1.088, C3 1.503, H14 1.090, H23 1.088
C24: C3 1.396, H17 1.082, C19 1.389

Double bond: C1=C13
Aromatic bonds: C3:C6, C3:C24, C4:C6, C4:C15, C15:C19, C19:C24

SMILES: Cc1cccc(/C=C\CCO)c1

Atoms in the order of the SMILES: C21, C3, C24, C19, C15, C4, C13, C1, C16, C20, O9, C6

atom,x (Å),y (Å),z (Å)
O1,-1.657,0.824,1.826
O2,-0.039,0.093,3.085
H3,-1.320,-0.245,-0.398
H4,1.537,0.431,-1.234
N5,-0.567,0.357,2.043
H6,1.204,-1.732,-0.474
H7,-0.619,1.396,-0.418
O8,0.815,-1.514,-1.323
C9,0.602,-0.120,-1.362
H10,0.205,0.108,-2.348
O11,0.241,0.070,0.934
C12,-0.402,0.333,-0.330

Bonds of each atom but hydrogen, with their lengths:
O1: N5 1.206
O2: N5 1.198
N5: O1 1.206, O2 1.198, O11 1.402
O8: H6 0.959, C9 1.411
C9: H4 1.093, O8 1.411, H10 1.087, C12 1.509
O11: N5 1.402, C12 1.442
C12: H3 1.087, H7 1.088, C9 1.509, O11 1.442

Double bond: O2=N5

SMILES: O=[N+]([O-])OCCO

Atoms in the order of the SMILES: O2, N5, O1, O11, C12, C9, O8